**Bond dissociation enthalpies, calculated (gas phase, 298.15 K, machine-learned potential, ±0.5 kcal/mol)**

OC1CCC(F)C1

{"bond": "C-O", "radicals_formed": "hydroxyl radical ([OH]) + FC1C[CH]CC1", "bond_dissociation_enthalpy_kcal_per_mol": 93.6}
{"bond": "C-H", "radicals_formed": "O[C]1CCC(F)C1 + hydrogen atom ([H])", "bond_dissociation_enthalpy_kcal_per_mol": 94.4}
{"bond": "C-H", "radicals_formed": "OC1[CH]CC(F)C1 + hydrogen atom ([H])", "bond_dissociation_enthalpy_kcal_per_mol": 97.3}
{"bond": "C-H", "radicals_formed": "OC1C[CH]C(F)C1 + hydrogen atom ([H])", "bond_dissociation_enthalpy_kcal_per_mol": 97.5}
{"bond": "C-H", "radicals_formed": "OC1CC[C](F)C1 + hydrogen atom ([H])", "bond_dissociation_enthalpy_kcal_per_mol": 99.0}
{"bond": "C-H", "radicals_formed": "OC1[CH]C(F)CC1 + hydrogen atom ([H])", "bond_dissociation_enthalpy_kcal_per_mol": 99.4}
{"bond": "O-H", "radicals_formed": "[O]C1CCC(F)C1 + hydrogen atom ([H])", "bond_dissociation_enthalpy_kcal_per_mol": 105.2}
{"bond": "C-F", "radicals_formed": "OC1C[CH]CC1 + fluorine atom ([F])", "bond_dissociation_enthalpy_kcal_per_mol": 113.3}

OC1CCC(OC(F)(F)F)C1

{"bond": "C-O", "radicals_formed": "hydroxyl radical ([OH]) + FC(F)(F)OC1C[CH]CC1", "bond_dissociation_enthalpy_kcal_per_mol": 93.5}
{"bond": "C-H", "radicals_formed": "O[C]1CCC(OC(F)(F)F)C1 + hydrogen atom ([H])", "bond_dissociation_enthalpy_kcal_per_mol": 94.8}
{"bond": "C-H", "radicals_formed": "OC1C[CH]C(OC(F)(F)F)C1 + hydrogen atom ([H])", "bond_dissociation_enthalpy_kcal_per_mol": 97.5}
{"bond": "C-H", "radicals_formed": "OC1[CH]CC(OC(F)(F)F)C1 + hydrogen atom ([H])", "bond_dissociation_enthalpy_kcal_per_mol": 97.6}
{"bond": "C-H", "radicals_formed": "OC1CC[C](OC(F)(F)F)C1 + hydrogen atom ([H])", "bond_dissociation_enthalpy_kcal_per_mol": 98.4}
{"bond": "C-O", "radicals_formed": "OC1C[CH]CC1 + [O]C(F)(F)F", "bond_dissociation_enthalpy_kcal_per_mol": 98.4}
{"bond": "C-H", "radicals_formed": "OC1[CH]C(OC(F)(F)F)CC1 + hydrogen atom ([H])", "bond_dissociation_enthalpy_kcal_per_mol": 99.8}
{"bond": "C-O", "radicals_formed": "[O]C1CCC(O)C1 + F[C](F)F", "bond_dissociation_enthalpy_kcal_per_mol": 103.9}
{"bond": "O-H", "radicals_formed": "[O]C1CCC(OC(F)(F)F)C1 + hydrogen atom ([H])", "bond_dissociation_enthalpy_kcal_per_mol": 105.5}
{"bond": "C-F", "radicals_formed": "OC1CCC(O[C](F)F)C1 + fluorine atom ([F])", "bond_dissociation_enthalpy_kcal_per_mol": 128.1}